# Isomers, calculated (isolated molecules, 298.15 K)

## C11H20O2 (±1 kJ/mol)

isomer	enthalpy above the lowest of these (kJ/mol)
COC(=O)[C@@H]1CCC[C@H]1C(C)(C)C	0.0
COC(=O)[C@@H]1CCC[C@@H]1C(C)(C)C	9.6

## C9H10BNO5 (±1.1 kJ/mol)

isomer	enthalpy above the lowest of these (kJ/mol)
O=[N+]([O-])c1ccc(C/C(O)=C/B(O)O)cc1	0.0
O=[N+]([O-])c1ccc(C/C(O)=C\B(O)O)cc1	16.5

## C14H19FN4OS (±4 kJ/mol)

isomer	enthalpy above the lowest of these (kJ/mol)
CC(C)CC(C)(C)c1ncsc1NC(=O)c1cn[nH]c1F	0.0
CC(C)(C)CC(C)(C)c1ccnc(Sc2nonc2F)n1	209.4

## C7H13N3O2S (±1 kJ/mol)

isomer	enthalpy above the lowest of these (kJ/mol)
CS(=O)(=O)[C@@H]1CCC[C@@H](N=[N+]=[N-])C1	0.0
CS(=O)(=O)[C@@H]1CCC[C@H](N=[N+]=[N-])C1	3.0

## C7H7F5O2 (±3 kJ/mol)

isomer	enthalpy above the lowest of these (kJ/mol)
C=C[C@@H](OC(=O)CC(F)F)C(F)(F)F	0.0
C=CO[C@@H](/C=C/C(F)F)OC(F)(F)F	121.5

## C9H16S (±0.8 kJ/mol)

isomer	enthalpy above the lowest of these (kJ/mol)
C=C[C@@H](S/C=C/C)C(C)C	0.0
C=C[C@@H](S/C=C\C)C(C)C	0.7

## C16H22O (±1.1 kJ/mol)

isomer	enthalpy above the lowest of these (kJ/mol)
C=C[C@@H](O/C=C\Cc1ccccc1)C(C)(C)C	0.0
C=C[C@@H](O/C=C/Cc1ccccc1)C(C)(C)C	3.7

## C11H13F3N4O2 (±4 kJ/mol)

isomer	enthalpy above the lowest of these (kJ/mol)
O=C(NC1(C(=O)NC(F)(F)F)CCCC1)n1ccnc1	0.0
CN(CN)c1cccc(C(N)=O)c1/C=N/OC(F)(F)F	226.9
N#C[C@@H](Oc1cn[nH]c1)[C@@H]1CNC[C@H](OC(F)(F)F)C1	236.3